**Vibrations, computed (isolated molecules, harmonic)**

**O=C(c1c[nH]nn1)[C@@H](B(O)O)N1CCC[C@@H]1Cl, C8H12BClN4O3**

Frequencies (harmonic, cm-1): 14, 48, 72, 84, 97, 120, 144, 165, 171, 200, 213, 233, 253, 319, 320, 352, 388, 482, 525, 564, 571, 617, 618, 646, 664, 707, 725, 735, 745, 833, 852, 862, 876, 900, 925, 950, 983, 984, 998, 1046, 1054, 1068, 1094, 1105, 1117, 1130, 1163, 1181, 1198, 1227, 1256, 1268, 1276, 1285, 1313, 1324, 1331, 1348, 1352, 1365, 1392, 1432, 1487, 1492, 1496, 1501, 1537, 1587, 1744, 2942, 2966, 3038, 3076, 3120, 3132, 3135, 3148, 3301, 3661, 3730, 3759
Zero-point energy: 6.083 eV
Entropy at 298.15 K (vibrations below 60 cm^-1 counted as 60): 530.0 J/(mol K)
Rotational constants (GHz): 0.837, 0.255, 0.224

**CCC[C@@H](N)CC(=O)OC, C7H15NO2**

Frequencies (harmonic, cm-1): 34, 60, 85, 108, 128, 159, 178, 202, 252, 281, 323, 335, 350, 385, 475, 544, 607, 715, 749, 854, 883, 897, 923, 932, 1001, 1024, 1049, 1070, 1113, 1135, 1184, 1186, 1210, 1226, 1233, 1270, 1293, 1304, 1339, 1361, 1399, 1406, 1418, 1446, 1452, 1480, 1483, 1497, 1500, 1508, 1509, 1515, 1662, 1787, 2966, 3016, 3027, 3035, 3052, 3054, 3066, 3076, 3100, 3109, 3115, 3147, 3180, 3507, 3588
Zero-point energy: 6.048 eV
Entropy at 298.15 K (vibrations below 60 cm^-1 counted as 60): 456.0 J/(mol K)
Rotational constants (GHz): 4.162, 0.479, 0.448

**O/C=C\[C@@H](O)Oc1ccccc1, C9H10O3**

Frequencies (harmonic, cm-1): 32, 52, 90, 120, 219, 237, 285, 361, 372, 385, 418, 512, 531, 598, 610, 637, 694, 703, 762, 764, 766, 836, 891, 907, 933, 980, 983, 999, 1014, 1026, 1050, 1076, 1107, 1152, 1172, 1199, 1248, 1276, 1284, 1324, 1362, 1388, 1425, 1446, 1474, 1494, 1534, 1640, 1651, 1719, 3066, 3185, 3192, 3196, 3201, 3212, 3215, 3230, 3701, 3813
Zero-point energy: 4.820 eV
Entropy at 298.15 K (vibrations below 60 cm^-1 counted as 60): 429.3 J/(mol K)
Rotational constants (GHz): 1.998, 0.561, 0.453

**CCOc1nc(OC)c(/N=N/[C@@H]2C[C@H](SC)NCS2)nc1O, C12H19N5O3S2**

Frequencies (harmonic, cm-1): 10, 24, 30, 47, 66, 78, 83, 90, 110, 113, 119, 137, 154, 173, 197, 210, 237, 243, 249, 262, 284, 304, 315, 346, 349, 383, 390, 427, 456, 461, 481, 530, 533, 539, 549, 601, 617, 674, 695, 714, 718, 737, 743, 764, 791, 817, 820, 852, 871, 910, 930, 969, 978, 980, 1007, 1022, 1060, 1074, 1082, 1092, 1144, 1171, 1183, 1187, 1190, 1193, 1202, 1222, 1255, 1265, 1283, 1298, 1303, 1304, 1319, 1329, 1354, 1376, 1387, 1395, 1416, 1431, 1445, 1465, 1476, 1481, 1484, 1491, 1494, 1498, 1501, 1506, 1511, 1518, 1532, 1544, 1626, 1650, 3023, 3031, 3047, 3050, 3054, 3056, 3058, 3064, 3100, 3105, 3112, 3119, 3126, 3135, 3138, 3144, 3169, 3522, 3780
Zero-point energy: 8.850 eV
Entropy at 298.15 K (vibrations below 60 cm^-1 counted as 60): 672.7 J/(mol K)
Rotational constants (GHz): 0.426, 0.118, 0.100

**CN(c1[nH]nc2nccnc12)[C@@H]1CC[C@@H]2CCC[C@@H]2N1, C14H20N6**

Frequencies (harmonic, cm-1): 28, 46, 60, 102, 114, 143, 166, 183, 207, 224, 238, 249, 304, 315, 343, 370, 412, 448, 451, 477, 520, 551, 575, 592, 603, 624, 658, 677, 693, 730, 778, 784, 807, 811, 839, 853, 870, 883, 892, 910, 937, 939, 963, 971, 973, 1016, 1029, 1033, 1044, 1068, 1081, 1094, 1099, 1143, 1150, 1155, 1172, 1182, 1195, 1212, 1219, 1228, 1256, 1262, 1295, 1297, 1312, 1320, 1325, 1340, 1345, 1347, 1364, 1365, 1372, 1379, 1388, 1408, 1416, 1425, 1455, 1466, 1476, 1489, 1494, 1495, 1498, 1504, 1515, 1522, 1543, 1570, 1586, 1628, 2956, 2976, 3009, 3021, 3039, 3050, 3052, 3059, 3070, 3074, 3091, 3098, 3103, 3103, 3119, 3160, 3167, 3180, 3491, 3541
Zero-point energy: 9.376 eV
Entropy at 298.15 K (vibrations below 60 cm^-1 counted as 60): 534.7 J/(mol K)
Rotational constants (GHz): 0.769, 0.212, 0.187

**CN(c1[nH]nc2nccnc12)[C@@H]1CC[C@H]2CCC[C@@H]2N1, C14H20N6**

Frequencies (harmonic, cm-1): 26, 46, 65, 87, 116, 146, 160, 176, 206, 211, 236, 256, 302, 316, 358, 364, 402, 432, 450, 500, 516, 530, 552, 590, 600, 604, 623, 656, 683, 732, 771, 778, 790, 811, 819, 862, 870, 873, 915, 936, 939, 941, 971, 981, 992, 1010, 1028, 1033, 1049, 1090, 1096, 1128, 1139, 1145, 1148, 1156, 1165, 1185, 1193, 1211, 1228, 1231, 1250, 1276, 1287, 1298, 1316, 1320, 1327, 1332, 1345, 1346, 1353, 1361, 1365, 1381, 1401, 1410, 1424, 1431, 1457, 1464, 1475, 1488, 1494, 1495, 1500, 1503, 1514, 1523, 1542, 1569, 1586, 1629, 2909, 2962, 3001, 3011, 3018, 3042, 3045, 3050, 3071, 3079, 3095, 3096, 3102, 3104, 3122, 3160, 3165, 3180, 3485, 3552
Zero-point energy: 9.370 eV
Entropy at 298.15 K (vibrations below 60 cm^-1 counted as 60): 537.4 J/(mol K)
Rotational constants (GHz): 0.888, 0.179, 0.166